## Computed bond dissociation enthalpy by substituent (isolated molecules, 298.15 K, ±0.5 kcal/mol)

substituent: molecule, product, bond dissociation enthalpy (kcal/mol)
aminomethyl: CC(=O)CCC(Br)CN, CC(=O)C[CH]C(Br)CN + [H], 97.3
4-methoxyphenyl: COc1ccc(C(Br)CCC(C)=O)cc1, COc1ccc(C(Br)[CH]CC(C)=O)cc1 + [H], 97.7
methyl: CC(=O)CCC(C)Br, CC(=O)C[CH]C(C)Br + [H], 97.8
2-thienyl: CC(=O)CCC(Br)c1cccs1, CC(=O)C[CH]C(Br)c1cccs1 + [H], 97.8
H: CC(=O)CCCBr, CC(=O)C[CH]CBr + [H], 97.9
mercapto: CC(=O)CCC(S)Br, CC(=O)C[CH]C(S)Br + [H], 97.9

H: CC(C)Cc1ccccc1, [CH2]C(C)C + [c]1ccccc1, 103.2
isopropenyl: C=C(C)c1cccc(CC(C)C)c1, C=C(C)c1c[c]ccc1 + [CH2]C(C)C, 103.4
propynyl: CC#Cc1cccc(CC(C)C)c1, CC#Cc1c[c]ccc1 + [CH2]C(C)C, 103.5
azido: CC(C)Cc1cccc(N=[N+]=[N-])c1, [CH2]C(C)C + [N-]=[N+]=Nc1c[c]ccc1, 103.8
nitrosooxy: CC(C)Cc1cccc(ON=O)c1, [CH2]C(C)C + O=NOc1c[c]ccc1, 103.9
formyl: CC(C)Cc1cccc(C=O)c1, [CH2]C(C)C + O=Cc1c[c]ccc1, 103.9
azidocarbonyl: CC(C)Cc1cccc(C(=O)N=[N+]=[N-])c1, [CH2]C(C)C + [N-]=[N+]=NC(=O)c1c[c]ccc1, 104.2
methylsulfonyloxy: CC(C)Cc1cccc(OS(C)(=O)=O)c1, [CH2]C(C)C + CS(=O)(=O)Oc1c[c]ccc1, 104.5